# Reaction thermochemistry, calculated (isolated molecules, 298.15 K, machine-learned potential, ±0.03 eV)

reaction	type	reaction enthalpy (eV)
CC(=O)OCC(=O)C=CCC(C)C + water (O) = CC(=O)OCC(O)(O)C=CCC(C)C	hydration of the carbonyl group	-0.177
CC(=O)OCC(=O)C=CCC(F)(F)F + hydrogen chloride (Cl) = CC(=O)OCC(=O)C(Cl)CCC(F)(F)F	addition of hydrogen chloride to the C=C bond	-0.570
CC(=O)OCC(=O)C=CCC(N)=O + hydrogen bromide (Br) = CC(=O)OCC(=O)CC(Br)CC(N)=O	addition of hydrogen bromide to the C=C bond	-0.731